A relaxed molecule: calculated positions (Å); atoms in the order of the SMILES, hydrogens last

CSCC(O)(O)B(O)O

Bonds of each atom but hydrogen, with their lengths:
C1: S2 1.81, H10 1.09, H11 1.09, H12 1.08
S2: C1 1.81, C3 1.80
C3: S2 1.80, C4 1.52, H13 1.09, H14 1.10
C4: C3 1.52, O5 1.41, O6 1.43, B7 1.60
O5: C4 1.41, H15 0.97
O6: C4 1.43, H16 0.96
B7: C4 1.60, O8 1.36, O9 1.35
O8: B7 1.36, H17 0.95
O9: B7 1.35, H18 0.96

Positions:
C1 -1.67 1.42 1.91
S2 -0.70 -0.08 2.19
C3 -0.56 -0.74 0.52
C4 0.55 -0.11 -0.31
O5 1.76 -0.07 0.41
O6 0.11 1.22 -0.61
B7 0.85 -0.93 -1.65
O8 2.13 -1.27 -1.97
O9 -0.18 -1.26 -2.46
H10 -2.61 1.16 1.43
H11 -1.12 2.13 1.30
H12 -1.87 1.84 2.89
H13 -0.34 -1.80 0.65
H14 -1.52 -0.65 0.00
H15 1.54 0.24 1.30
H16 0.82 1.66 -1.08
H17 2.72 -1.01 -1.27
H18 0.11 -1.74 -3.24